Geometry and vibrations of COC(=O)c1n[nH]c2cccc(OC(=O)[C@H](O)c3ncno3)c12, C13H10N4O6 (computed, gas phase, Å, at the energy minimum)

Vibrational wavenumbers, cm⁻¹: 36, 39, 42, 60, 68, 105, 112, 122, 138, 161, 172, 191, 202, 219, 254, 272, 309, 322, 330, 351, 372, 461, 475, 484, 505, 512, 544, 566, 594, 620, 633, 651, 678, 692, 745, 763, 780, 805, 814, 833, 839, 879, 897, 922, 925, 946, 972, 980, 984, 1018, 1063, 1086, 1099, 1132, 1176, 1179, 1186, 1190, 1221, 1225, 1263, 1264, 1289, 1303, 1308, 1327, 1354, 1392, 1410, 1435, 1462, 1467, 1490, 1499, 1508, 1514, 1521, 1553, 1627, 1630, 1678, 1758, 1814, 3072, 3082, 3160, 3191, 3197, 3210, 3218, 3275, 3677, 3746
Zero-point energy: 619.9 kJ/mol
Entropy at 298.15 K (vibrations below 60 cm^-1 counted as 60): 598.0 J/(mol K)
Rotational constants (GHz): 0.470, 0.204, 0.161

33
C13H10N4O6
C 0.8993 -0.5273 -2.4494
O 0.8554 -1.3908 -0.1911
H 2.2999 1.6053 4.6119
C -0.7812 0.8692 1.5588
N -0.3455 1.2264 3.6086
O 1.6378 0.6962 -0.5642
C 3.2146 1.3613 2.6809
C -3.6972 0.0752 -0.4905
N -1.8367 -2.8365 -2.9360
O -2.8424 0.2594 0.6508
C -1.6236 0.6828 0.3635
C 0.8803 1.2312 3.0119
O -1.2360 0.9107 -0.7640
H 1.8723 -0.7413 -2.8941
O 0.4404 0.6736 -2.9916
C 1.7612 0.9112 0.7985
H -3.8014 1.0109 -1.0331
C -0.8137 -3.4757 -3.4220
C 0.0238 -1.6965 -2.7907
C 2.1552 1.4223 3.5575
H 3.8656 1.0408 0.6384
H -3.2822 -0.6836 -1.1473
C 1.0998 -0.4857 -0.9357
H -4.6486 -0.2416 -0.0816
H 4.2208 1.5031 3.0472
O -1.2762 -1.6275 -2.5038
H -0.9229 -4.4601 -3.8421
C 3.0211 1.1014 1.3088
N -1.3449 1.0100 2.7491
N 0.3813 -2.8018 -3.3615
H -0.2550 1.0062 -2.4096
H -0.5631 1.3769 4.5761
C 0.6419 0.9944 1.6464